Bonds broken and formed, computed (gas phase, 298.15 K, bond dissociation enthalpies in kJ/mol, from a machine-learned potential, ±2 kJ/mol):

CC(C)C1CC(Cl)OC1=O + chloromethane (CCl) -> CC1CC(Cl)OC1=O + CC(C)Cl
Broken: C-C in CC(C)C1CC(Cl)OC1=O 351.9, C-Cl in chloromethane (CCl) 349.7
Formed: C-C in CC1CC(Cl)OC1=O 360.5, C-Cl in CC(C)Cl 356.8
ΔH = 701.6 - 717.3 = -15.7 kJ/mol

CC(C)C1CC(N(C)C)C(=O)O1 + chloromethane (CCl) -> isobutane (CC(C)C) + CN(C)C1CC(Cl)OC1=O
Broken: C-C in CC(C)C1CC(N(C)C)C(=O)O1 370.2, C-Cl in chloromethane (CCl) 349.7
Formed: C-C in isobutane (CC(C)C) 369.2, C-Cl in CN(C)C1CC(Cl)OC1=O 349.0
ΔH = 719.9 - 718.2 = 1.7 kJ/mol

CC(C)C1CC([N+](=O)[O-])OC1=O + hydrogen ([H][H]) -> CC(C)C1CCOC1=O + O=[NH+][O-]
Broken: C-N in CC(C)C1CC([N+](=O)[O-])OC1=O 247.6, H-H in hydrogen ([H][H]) 435.4
Formed: C-H in CC(C)C1CCOC1=O 406.2, N-H in O=[NH+][O-] 294.5
ΔH = 683.0 - 700.7 = -17.7 kJ/mol

CC(C)C1CC(c2ccccc2)OC1=O + hydrogen sulfide (S) -> thiophenol (Sc1ccccc1) + CC(C)C1CCOC1=O
Broken: C-C in CC(C)C1CC(c2ccccc2)OC1=O 424.7, S-H in hydrogen sulfide (S) 380.5
Formed: C-S in thiophenol (Sc1ccccc1) 366.4, C-H in CC(C)C1CCOC1=O 406.2
ΔH = 805.2 - 772.6 = 32.6 kJ/mol